**Bond lengths and angles of C=C(C)CO/C=C\B(O)O, computed (gas phase, atoms numbered as in the SMILES, hydrogens last)**

bond	length (Å)
C1=C2	1.334
C2-C3	1.497
C2-C4	1.500
C4-O5	1.432
O5-C6	1.366
C6=C7	1.337
C7-B8	1.554
B8-O9	1.364
B8-O10	1.365
C1-H11	1.081
C1-H12	1.082
C3-H13	1.091
C3-H14	1.087
C3-H15	1.090
C4-H16	1.092
C4-H17	1.089
C6-H18	1.085
C7-H19	1.082
O9-H20	0.959
O10-H21	0.962

angle	value (degrees)
C1-C2-C3	123.5
C1-C2-C4	120.4
C3-C2-C4	116.1
C2-C4-O5	112.0
C4-O5-C6	114.6
O5-C6-C7	121.8
C6-C7-B8	124.4
C7-B8-O9	118.3
C7-B8-O10	123.1
O9-B8-O10	118.6